## Effects of one substituent, computed (gas phase, 298.15 K, ±0.02 eV)

### Bond dissociation enthalpy

substituent	molecule	product	bond dissociation enthalpy (eV)
isopropyl	CC(C)NC(=S)NOC(F)(F)F	CC(C)N[C]=S + [NH]OC(F)(F)F	3.320
propynyl	CC#CNC(=S)NOC(F)(F)F	CC#CN[C]=S + [NH]OC(F)(F)F	3.322
methyl	CNC(=S)NOC(F)(F)F	CN[C]=S + [NH]OC(F)(F)F	3.329
H	NC(=S)NOC(F)(F)F	N[C]=S + [NH]OC(F)(F)F	3.336
methoxycarbonyl	COC(=O)NC(=S)NOC(F)(F)F	COC(=O)N[C]=S + [NH]OC(F)(F)F	3.344

substituent	molecule	product	bond dissociation enthalpy (eV)
allyl	C=CCCOCOCNC(C)=O	C=CCC[O] + [CH2]OCNC(C)=O	3.908
H	COCOCNC(C)=O	C[O] + [CH2]OCNC(C)=O	3.913
chloromethyl	CC(=O)NCOCOCCCl	[CH2]OCNC(C)=O + [O]CCCl	3.927
amino	CC(=O)NCOCOCN	[CH2]OCNC(C)=O + NC[O]	3.933
nitro	CC(=O)NCOCOC[N+](=O)[O-]	[CH2]OCNC(C)=O + [O]C[N+](=O)[O-]	4.041

### Deprotonation enthalpy

substituent	molecule	product	deprotonation enthalpy (eV)
methylsulfonyl	CS(=O)(=O)CNS(=O)(=O)CCc1ccccc1	CS(=O)(=O)C[N-]S(=O)(=O)CCc1ccccc1	14.419
cyano	N#CCNS(=O)(=O)CCc1ccccc1	N#CC[N-]S(=O)(=O)CCc1ccccc1	14.427
fluoro	O=S(=O)(CCc1ccccc1)NCF	O=S(=O)(CCc1ccccc1)[N-]CF	14.603
ethynyl	C#CCNS(=O)(=O)CCc1ccccc1	C#CC[N-]S(=O)(=O)CCc1ccccc1	14.717
hydroxy	O=S(=O)(CCc1ccccc1)NCO	O=S(=O)(CCc1ccccc1)[N-]CO	14.762